**Isomers, computed (isolated molecules, 298.15 K)**

C12H24N5O4PS2 (±1.4 kJ/mol):

isomer                                                       relative enthalpy (kJ/mol)
COC1(OC)[C@@H](N(C)C)[C@@H](S(=O)(=O)Nc2nnsn2)C[C@@H]1P(C)C  10
COC1(OC)[C@@H](N(C)C)[C@@H](S(=O)(=O)Nc2nnsn2)C[C@H]1P(C)C   9
COC1(OC)[C@@H](N(C)C)[C@H](S(=O)(=O)Nc2nnsn2)C[C@H]1P(C)C    0
COC1(OC)[C@@H](N(C)C)[C@H](S(=O)(=O)Nc2nnsn2)C[C@@H]1P(C)C   4

C7H12O4S (±0.9 kJ/mol):

isomer                               relative enthalpy (kJ/mol)
CC[C@@H]1C[C@H](S(C)(=O)=O)C(=O)O1   4
CC[C@@H]1C[C@@H](S(C)(=O)=O)C(=O)O1  0

C9H9NO3 (±1 kJ/mol):

isomer                        relative enthalpy (kJ/mol)
O=C(O)/C=C\[C@@H](O)c1ccncc1  0
O=C(O)/C=C/[C@@H](O)c1ccncc1  0

C12H10ClF (±3 kJ/mol):

isomer                              relative enthalpy (kJ/mol)
F/C=C/C=C/C=C/c1ccc(Cl)cc1          47
F[C@H]1C=C[C@@H](c2ccc(Cl)cc2)C=C1  0
Fc1ccc(/C=C/C=C/C=C\Cl)cc1          40

C8H14O3 (±0.9 kJ/mol):

isomer                      relative enthalpy (kJ/mol)
COC(=O)[C@@H]1CCCC[C@H]1O   0
COC(=O)[C@@H]1CCCC[C@@H]1O  11

C3H6F2OS (±1.4 kJ/mol):

isomer            relative enthalpy (kJ/mol)
C[S@@](=O)CC(F)F  52
OCSCC(F)F         0
FC(F)COCS         35

C9H12N2O2 (±2 kJ/mol):

isomer                      relative enthalpy (kJ/mol)
CCCNc1cccc([N+](=O)[O-])c1  304
CCc1cccc(NC[N+](=O)[O-])c1  294
CC(=O)OCNc1cccc(N)c1        0

C16H15F (±3 kJ/mol):

isomer                            relative enthalpy (kJ/mol)
Fc1ccc([C@@H](c2ccccc2)C2CC2)cc1  56
C=CC[C@@H](c1ccccc1)c1ccc(F)cc1   32
FC/C=C/c1cccc(Cc2ccccc2)c1        22
C=C(C)Cc1cccc(-c2ccc(F)cc2)c1     0